Computed enthalpies of isomers (gas phase, 298.15 K, from a machine-learned potential, ±0.009 eV)

C5H4N4

| isomer | enthalpy above the lowest of these (eV) |
| --- | --- |
| c1cnc2nn[nH]c2c1 | 1.157 |
| c1cc2nc[nH]c2nn1 | 0.897 |
| N#Cc1cncnc1N | 0.000 |
| c1cc2[nH]cnc2nn1 | 1.055 |
| c1ncc2n[nH]cc2n1 | 0.960 |
| c1cc2n[nH]nc2cn1 | 1.204 |
| c1cnc2[nH]ncc2n1 | 0.816 |
| c1cc2nn[nH]c2cn1 | 1.208 |

C5H11N3O2S

| isomer | enthalpy above the lowest of these (eV) |
| --- | --- |
| C[C@H]1C[C@@]2(S(N)(=O)=O)N[C@H]2N1 | 0.065 |
| C[C@H]1C[C@]2(S(N)(=O)=O)N[C@@H]2N1 | 0.000 |

C8H12O3

| isomer | enthalpy above the lowest of these (eV) |
| --- | --- |
| COC(=O)/C=C\CCC(C)=O | 0.022 |
| COC(=O)/C=C/CCC(C)=O | 0.000 |